# Reaction thermochemistry, calculated (isolated molecules, 298.15 K, from a machine-learned potential, ±0.7 kcal/mol)

reaction	reaction enthalpy (kcal/mol)	ΔG (kcal/mol)
CN(CC#N)C(=O)Cc1ccccc1 + O → CNCC#N + O=C(O)Cc1ccccc1	5.0	2.9
CN(CC#N)C(=O)Cc1ccccc1 + ClCl → CN(CC#N)C(=O)C(Cl)c1ccccc1 + Cl	-25.5	-24.6
NCc1ccc2cccc(C(=O)O)c2c1 → NCc1ccc2ccccc2c1 + O=C=O	-6.3	-17.2
NCc1ccc2cccc(C(=O)O)c2c1 + O[N+](=O)[O-] → NCc1ccc2c([N+](=O)[O-])ccc(C(=O)O)c2c1 + O	-25.3	-24.0
CS(=O)(=O)CC#N + C → CC#N + CS(C)(=O)=O	-4.4	-5.1
CS(=O)(=O)CC#N + O → CS(=O)(=O)CC(N)=O	-23.4	-11.7
CC(=O)Oc1cccnc1 + ClCl → CC(=O)Oc1cnccc1Cl + Cl	-28.5	-27.7
CC(=O)Oc1cccnc1 + O[N+](=O)[O-] → CC(=O)Oc1cccnc1[N+](=O)[O-] + O	-26.1	-24.0
CC(=O)NC1CCCC(S)CC1(C)F + O → CC(=O)O + CC1(F)CC(S)CCCC1N	7.5	6.4
CC(=O)NC1CCCC(S)CC1(C)F + ClCl → CC(=O)NC1C(Cl)CCC(S)CC1(C)F + Cl	-28.8	-27.9
CC(=O)Oc1cc(N(C)C)[nH]n1 + O → CC(=O)O + CN(C)c1cc(O)n[nH]1	-4.1	-5.5
CC(=O)Oc1cc(N(C)C)[nH]n1 + ClCl → CC(=O)Oc1n[nH]c(N(C)C)c1Cl + Cl	-25.0	-24.4
CSc1csc(Br)n1 + O[N+](=O)[O-] → CSc1nc(Br)sc1[N+](=O)[O-] + O	-25.7	-23.9
CSc1csc(Br)n1 + ClCl → CSc1nc(Br)sc1Cl + Cl	-24.7	-24.3
c1cnc2ccsc2c1 + ClCl → Clc1cc2ncccc2s1 + Cl	-25.8	-25.4
c1cnc2ccsc2c1 + ClCl → Clc1csc2cccnc12 + Cl	-26.6	-26.2